Electron affinities of radicals, computed (gas phase, 298.15 K, ±1.8 kJ/mol)

radical: anion, electron affinity (kJ/mol)
[NH]C(=O)C#[N+][O-]: [NH-]C(=O)C#[N+][O-], 374
[O]C1CCC(S)C1: [O-]C1CCC(S)C1, 208
OC1CCC([S])C1: OC1CCC([S-])C1, 242
[CH2]S(=O)(=O)OCCO: [CH2-]S(=O)(=O)OCCO, 257
CS(=O)(=O)OCC[O]: CS(=O)(=O)OCC[O-], 274